# Effects of one substituent (calculated, isolated molecules, 298.15 K, ±0.4 to 0.9 kcal/mol)

## Addition of methanol to the carbonyl group with CO

substituent	molecule	product	reaction enthalpy (kcal/mol)
acetamido	CC(=O)Nc1cccc(C(=O)CS(C)(=O)=O)c1	COC(O)(CS(C)(=O)=O)c1cccc(NC(C)=O)c1	-10.9
methoxy	COc1cccc(C(=O)CS(C)(=O)=O)c1	COc1cccc(C(O)(CS(C)(=O)=O)OC)c1	-9.5
cyclopropyl	CS(=O)(=O)CC(=O)c1cccc(C2CC2)c1	COC(O)(CS(C)(=O)=O)c1cccc(C2CC2)c1	-11.1
cyano	CS(=O)(=O)CC(=O)c1cccc(C#N)c1	COC(O)(CS(C)(=O)=O)c1cccc(C#N)c1	-9.9
dimethylamino	CN(C)c1cccc(C(=O)CS(C)(=O)=O)c1	COC(O)(CS(C)(=O)=O)c1cccc(N(C)C)c1	-8.1
trifluoromethyl	CS(=O)(=O)CC(=O)c1cccc(C(F)(F)F)c1	COC(O)(CS(C)(=O)=O)c1cccc(C(F)(F)F)c1	-13.0
isopropyl	CC(C)c1cccc(C(=O)CS(C)(=O)=O)c1	COC(O)(CS(C)(=O)=O)c1cccc(C(C)C)c1	-8.0
tert-butyl	CC(C)(C)c1cccc(C(=O)CS(C)(=O)=O)c1	COC(O)(CS(C)(=O)=O)c1cccc(C(C)(C)C)c1	-11.5
vinyl	C=Cc1cccc(C(=O)CS(C)(=O)=O)c1	C=Cc1cccc(C(O)(CS(C)(=O)=O)OC)c1	-8.3
methylthio	CSc1cccc(C(=O)CS(C)(=O)=O)c1	COC(O)(CS(C)(=O)=O)c1cccc(SC)c1	-9.1
bromo	CS(=O)(=O)CC(=O)c1cccc(Br)c1	COC(O)(CS(C)(=O)=O)c1cccc(Br)c1	-12.8
H	CS(=O)(=O)CC(=O)c1ccccc1	COC(O)(CS(C)(=O)=O)c1ccccc1	-12.1

## Bond dissociation enthalpy

substituent	molecule	product	bond dissociation enthalpy (kcal/mol)
chloromethyl	NCCCCl	N[CH]CCCl + [H]	92.0
benzyl	NCCCc1ccccc1	N[CH]CCc1ccccc1 + [H]	92.0
allyl	C=CCCCN	C=CCC[CH]N + [H]	92.0
difluoromethyl	NCCC(F)F	N[CH]CC(F)F + [H]	92.3
phosphono	NCCP(=O)(O)O	N[CH]CP(=O)(O)O + [H]	94.0
methylsulfonyloxy	CS(=O)(=O)OCCN	CS(=O)(=O)OC[CH]N + [H]	88.9
4-chlorophenyl	NCCc1ccc(Cl)cc1	N[CH]Cc1ccc(Cl)cc1 + [H]	92.0
4-nitrophenyl	NCCc1ccc([N+](=O)[O-])cc1	N[CH]Cc1ccc([N+](=O)[O-])cc1 + [H]	92.0
4-pyridyl	NCCc1ccncc1	N[CH]Cc1ccncc1 + [H]	92.1
hydroxy	NCCO	N[CH]CO + [H]	93.5
propargyl	C#CCCCN	C#CCC[CH]N + [H]	91.9
ethyl	CCCCN	CCC[CH]N + [H]	92.0

substituent	molecule	product	bond dissociation enthalpy (kcal/mol)
trifluoromethyl	C=CC(=O)OCC(F)(F)F	C=CC([O])=O + [CH2]C(F)(F)F	88.2
H	C=CC(=O)OC	C=CC([O])=O + [CH3]	88.1
silyl	C=CC(=O)OC[SiH3]	C=CC([O])=O + [CH2][SiH3]	82.8
methylthio	C=CC(=O)OCSC	C=CC([O])=O + [CH2]SC	80.7
cyclopropyl	C=CC(=O)OCC1CC1	C=CC([O])=O + [CH2]C1CC1	87.4
vinyl	C=CCOC(=O)C=C	[CH2]C=C + C=CC([O])=O	74.3
chloro	C=CC(=O)OCCl	C=CC([O])=O + [CH2]Cl	86.5
methyl	C=CC(=O)OCC	C=CC([O])=O + [CH2]C	90.0
allyl	C=CCCOC(=O)C=C	[CH2]CC=C + C=CC([O])=O	90.2
2-furyl	C=CC(=O)OCc1ccco1	C=CC([O])=O + [CH2]c1ccco1	73.1
ethynyl	C#CCOC(=O)C=C	C#C[CH2] + C=CC([O])=O	75.0
4-fluorophenyl	C=CC(=O)OCc1ccc(F)cc1	C=CC([O])=O + [CH2]c1ccc(F)cc1	77.2